Conformers, computed (gas phase, atoms numbered as in the SMILES, hydrogens last, ±0.4 kJ/mol)

**NCNS(=O)(=O)c1cc[nH]c1**

conformer,shape,relative energy (kJ/mol)
1,H12-N1-C2-N3 -169°; N1-C2-N3-S4 -173°; C2-N3-S4-O5 -175°; N3-S4-C7-C8 -76°,0.0
2,H12-N1-C2-N3 68°; N1-C2-N3-S4 167°; C2-N3-S4-O5 32°; N3-S4-C7-C8 -66°,0.9
3,H12-N1-C2-N3 -72°; N1-C2-N3-S4 174°; C2-N3-S4-O5 31°; N3-S4-C7-C8 -64°,2.7
4,H12-N1-C2-N3 68°; N1-C2-N3-S4 168°; C2-N3-S4-O5 31°; N3-S4-C7-C8 94°,5.1
5,H12-N1-C2-N3 66°; N1-C2-N3-S4 170°; C2-N3-S4-O5 -43°; N3-S4-C7-C8 66°,7.6

**NCNS(=O)(=O)c1cncnc1**

conformer,shape,relative energy (kJ/mol)
1,H13-N1-C2-N3 -154°; N1-C2-N3-S4 -93°; C2-N3-S4-O5 177°; N3-S4-C7-C8 -98°,0.0
2,H13-N1-C2-N3 -55°; N1-C2-N3-S4 150°; C2-N3-S4-O5 -180°; N3-S4-C7-C8 -91°,1.3
3,H13-N1-C2-N3 -164°; N1-C2-N3-S4 -179°; C2-N3-S4-O5 -25°; N3-S4-C7-C8 -106°,4.8
4,H13-N1-C2-N3 -66°; N1-C2-N3-S4 -143°; C2-N3-S4-O5 -155°; N3-S4-C7-C8 79°,5.3

**NCNS(=O)(=O)c1nnc(C=O)[nH]1**

conformer,shape,relative energy (kJ/mol)
1,H14-N1-C2-N3 82°; N1-C2-N3-S4 -100°; C2-N3-S4-O5 -178°; N3-S4-C7-N8 -50°; N9-C10-C11-O12 179°; hydrogen bond N1-H···N8 2.30 Å,0.0
2,H14-N1-C2-N3 -87°; N1-C2-N3-S4 -85°; C2-N3-S4-O5 -159°; N3-S4-C7-N8 147°; N9-C10-C11-O12 -177°; hydrogen bond N13-H···N1 1.89 Å,6.2
3,H14-N1-C2-N3 -167°; N1-C2-N3-S4 61°; C2-N3-S4-O5 176°; N3-S4-C7-N8 -55°; N9-C10-C11-O12 179°,6.9
4,H14-N1-C2-N3 55°; N1-C2-N3-S4 -147°; C2-N3-S4-O5 -179°; N3-S4-C7-N8 -24°; N9-C10-C11-O12 179°,7.0
5,H14-N1-C2-N3 161°; N1-C2-N3-S4 156°; C2-N3-S4-O5 -45°; N3-S4-C7-N8 9°; N9-C10-C11-O12 180°,10.1

**NCNc1[nH]cc2c1SCCC[C@H]2C(=O)CO**

conformer,shape,relative energy (kJ/mol)
1,H18-N1-C2-N3 -66°; N1-C2-N3-C4 -74°; C2-N3-C4-N5 46°; C12-C13-C14-O15 -26°; C13-C14-C16-O17 173°; hydrogen bond N5-H···N1 2.23 Å; hydrogen bond O17-H···O15 2.00 Å,0.0
2,H18-N1-C2-N3 177°; N1-C2-N3-C4 -75°; C2-N3-C4-N5 42°; C12-C13-C14-O15 31°; C13-C14-C16-O17 -172°; hydrogen bond N5-H···N1 2.23 Å; hydrogen bond O17-H···O15 2.02 Å,4.3
3,H18-N1-C2-N3 -67°; N1-C2-N3-C4 -74°; C2-N3-C4-N5 46°; C12-C13-C14-O15 -84°; C13-C14-C16-O17 -173°; hydrogen bond N5-H···N1 2.23 Å; hydrogen bond O17-H···O15 2.02 Å,14.3
4,H18-N1-C2-N3 -69°; N1-C2-N3-C4 -176°; C2-N3-C4-N5 86°; C12-C13-C14-O15 34°; C13-C14-C16-O17 -172°; hydrogen bond O17-H···O15 2.03 Å,18.0
5,H18-N1-C2-N3 -176°; N1-C2-N3-C4 75°; C2-N3-C4-N5 -42°; C12-C13-C14-O15 -134°; C13-C14-C16-O17 174°; hydrogen bond N5-H···N1 2.21 Å; hydrogen bond O17-H···O15 2.00 Å,18.0